Deprotonation enthalpies (computed, isolated molecules, 298.15 K, ±3 kJ/mol)

CC(=O)Nc1ncsc1S(=O)(=O)NC12CCNCC1NCN2:

ion formed: atom; deprotonation enthalpy (kJ/mol)
CC(=O)Nc1ncsc1S(=O)(=O)[N-]C12CCNCC1NCN2: N; 1370.4
CC(=O)[N-]c1ncsc1S(=O)(=O)NC12CCNCC1NCN2: N; 1380.2
[CH2-]C(=O)Nc1ncsc1S(=O)(=O)NC12CCNCC1NCN2: C; 1507.0
CC(=O)Nc1ncsc1S(=O)(=O)NC12CCNCC1[N-]CN2: N; 1509.5

CC(=O)Nc1ncsn1:

CC(=O)[N-]c1ncsn1: N; 1458.0
[CH2-]C(=O)Nc1ncsn1: C; 1527.3